Proton affinities of N#CCOCCc1ccccc1 (computed, gas phase, 298.15 K, machine-learned potential, ±0.5 kcal/mol)

| ion formed | atom | proton affinity (kcal/mol) |
| --- | --- | --- |
| [NH+]#CCOCCc1ccccc1 | N | 195.5 |
| N#CC[OH+]CCc1ccccc1 | O | 188.5 |